## Computed bond dissociation enthalpies of ClC1C=CC1 (gas phase, 298.15 K, machine-learned potential, ±1.7 kJ/mol)

| bond | radicals formed | bond dissociation enthalpy (kJ/mol) |
| --- | --- | --- |
| C-H | ClC1[C]=CC1 + [H] (hydrogen atom) | 475 |
| C-H | ClC1C=[C]C1 + [H] (hydrogen atom) | 470 |
| C-H | ClC1[CH]C=C1 + [H] (hydrogen atom) | 382 |
| C-H | Cl[C]1C=CC1 + [H] (hydrogen atom) | 377 |
| C-Cl | [Cl] (chlorine atom) + [CH]1C=CC1 | 320 |